Calculated tautomeric equilibria (gas phase, 298.15 K, ±0.02 eV):

tautomer A,tautomer B,ΔH (A to B) (eV),ΔG (A to B) (eV)
C=C(O)OCNC(=O)CCl,CC(=O)OCNC(=O)CCl,-1.141,-1.200
C=C(O)OCNC(O)=CCl,CC(=O)OCNC(=O)CCl,-2.231,-2.276
CC(=O)OCN=C(O)CCl,CC(=O)OCNC(=O)CCl,-0.661,-0.692
CC(=O)OCNC(O)=CCl,CC(=O)OCNC(=O)CCl,-0.941,-0.957
C=C(O)OCN=C(O)CF,CC(=O)OCNC(=O)CF,-1.879,-1.894
C=C(O)OCNC(O)=CF,CC(=O)OCNC(=O)CF,-2.321,-2.345
CC(=O)OCN=C(O)CF,CC(=O)OCNC(=O)CF,-0.749,-0.737
CC(=O)OCNC(O)=CF,CC(=O)OCNC(=O)CF,-1.124,-1.136
C=C(O)OCNC(O)C=O,CC(=O)OCNC(=O)CO,-1.995,-2.068
CC(=O)OCNC(O)=CO,CC(=O)OCNC(=O)CO,-1.067,-1.074
CC(=O)OCNC(O)C=O,CC(=O)OCNC(=O)CO,-0.886,-0.874
C=C(O)OCN=C(O)CO,CC(=O)OCNC(=O)CO,-1.841,-1.891
C=C(O)OCN=C(O)COC(C)=O,CC(=O)OCNC(=O)COC(C)=O,-1.816,-1.859
C=C(O)OCC(=O)NCOC(C)=O,CC(=O)OCNC(=O)COC(C)=O,-1.124,-1.164
C=C(O)OC=C(O)NCOC(=C)O,CC(=O)OCNC(=O)COC(C)=O,-3.416,-3.480
CC(=O)OCN=C(O)COC(C)=O,CC(=O)OCNC(=O)COC(C)=O,-0.630,-0.660
CC(=O)OCN=C(O)COP(=O)(O)O,CC(=O)OCNC(=O)COP(=O)(O)O,-0.562,-0.598
C=C(O)OCNC(=O)COP(=O)(O)O,CC(=O)OCNC(=O)COP(=O)(O)O,-1.293,-1.250
CC(=O)OCNC(O)=COP(=O)(O)O,CC(=O)OCNC(=O)COP(=O)(O)O,-1.036,-1.027
C=C(O)OCNC(O)=COP(=O)(O)O,CC(=O)OCNC(=O)COP(=O)(O)O,-2.308,-2.276
CC(=O)OCNC(O)=COS(=O)(=O)O,CC(=O)OCNC(=O)COS(=O)(=O)O,-1.166,-1.176
C=C(O)OCN=C(O)COS(=O)(=O)O,CC(=O)OCNC(=O)COS(=O)(=O)O,-1.764,-1.791
C=C(O)OCNC(O)=COS(=O)(=O)O,CC(=O)OCNC(=O)COS(=O)(=O)O,-2.455,-2.446
CC(=O)OCN=C(O)COS(=O)(=O)O,CC(=O)OCNC(=O)COS(=O)(=O)O,-0.461,-0.494